Calculated acidities (isolated molecules, 298.15 K, machine-learned potential, ±0.6 kcal/mol):

**COC(COc1ccccc1)=NCB(O)O**

| ion formed | atom | deprotonation enthalpy (kcal/mol) |
| --- | --- | --- |
| COC(COc1ccccc1)=NCB([O-])O | O | 357.0 |

**COC(CS(C)(=O)=O)=NCc1ccc(F)cc1**

| ion formed | atom | deprotonation enthalpy (kcal/mol) |
| --- | --- | --- |
| COC([CH-]S(C)(=O)=O)=NCc1ccc(F)cc1 | C | 343.0 |
| [CH2-]S(=O)(=O)CC(=NCc1ccc(F)cc1)OC | C | 356.9 |

**COC(C[Si](C)(C)C)=NCC(=O)O**

| ion formed | atom | deprotonation enthalpy (kcal/mol) |
| --- | --- | --- |
| COC(C[Si](C)(C)C)=NCC(=O)[O-] | O | 337.8 |
| COC(C[Si](C)(C)C)=N[CH-]C(=O)O | C | 358.3 |

**COC(C[Si](C)(C)C)=NCNC(C)=O**

| ion formed | atom | deprotonation enthalpy (kcal/mol) |
| --- | --- | --- |
| COC(C[Si](C)(C)C)=NC[N-]C(C)=O | N | 353.3 |
| [CH2-]C(=O)NCN=C(C[Si](C)(C)C)OC | C | 370.8 |